**Calculated acidities (isolated molecules, 298.15 K, ±2 kJ/mol)**

CS(=O)CCCBr

| ion formed | atom | deprotonation enthalpy (kJ/mol) |
| --- | --- | --- |
| CS(=O)[CH-]CCBr | C | 1533.9 |
| [CH2-]S(=O)CCCBr | C | 1546.4 |

CS(=O)CCCC1CC1

| ion formed | atom | deprotonation enthalpy (kJ/mol) |
| --- | --- | --- |
| [CH2-]S(=O)CCCC1CC1 | C | 1565.1 |
| CS(=O)[CH-]CCC1CC1 | C | 1571.4 |

CS(=O)CCCC=O

| ion formed | atom | deprotonation enthalpy (kJ/mol) |
| --- | --- | --- |
| CS(=O)CC[CH-]C=O | C | 1474.7 |
| [CH2-]S(=O)CCCC=O | C | 1550.2 |
| CS(=O)[CH-]CCC=O | C | 1559.7 |

CS(=O)CCCc1ccc(C(F)(F)F)cc1

| ion formed | atom | deprotonation enthalpy (kJ/mol) |
| --- | --- | --- |
| [CH2-]S(=O)CCCc1ccc(C(F)(F)F)cc1 | C | 1537.0 |
| CS(=O)[CH-]CCc1ccc(C(F)(F)F)cc1 | C | 1537.0 |

CS(=O)CCCc1ccc(Cl)cc1

| ion formed | atom | deprotonation enthalpy (kJ/mol) |
| --- | --- | --- |
| [CH2-]S(=O)CCCc1ccc(Cl)cc1 | C | 1543.5 |
| CS(=O)[CH-]CCc1ccc(Cl)cc1 | C | 1544.9 |

CS(=O)CCCc1ccc(N)cc1

| ion formed | atom | deprotonation enthalpy (kJ/mol) |
| --- | --- | --- |
| CS(=O)CCCc1ccc([NH-])cc1 | N | 1512.8 |
| [CH2-]S(=O)CCCc1ccc(N)cc1 | C | 1561.7 |
| CS(=O)[CH-]CCc1ccc(N)cc1 | C | 1565.7 |

CS(=O)CCCc1ccc([N+](=O)[O-])cc1

| ion formed | atom | deprotonation enthalpy (kJ/mol) |
| --- | --- | --- |
| CS(=O)[CH-]CCc1ccc([N+](=O)[O-])cc1 | C | 1525.6 |
| [CH2-]S(=O)CCCc1ccc([N+](=O)[O-])cc1 | C | 1527.5 |

CS(=O)CCCc1ccccc1

| ion formed | atom | deprotonation enthalpy (kJ/mol) |
| --- | --- | --- |
| [CH2-]S(=O)CCCc1ccccc1 | C | 1557.0 |
| CS(=O)[CH-]CCc1ccccc1 | C | 1558.6 |